Distorted molecules: computed positions (bohr) and forces (hartree/bohr, ±0.00018); atoms in the order of the SMILES, hydrogens last

O=[N+]([O-])c1ccc(/C=C\CF)cc1:

Energy above the relaxed shape: 0.0712 hartree

atom x y z Fx Fy Fz
O1 1.712 -1.950 7.712 0.0007 -0.0005 -0.0005
N2 -0.006 -0.581 7.003 -0.0019 0.0015 -0.0002
O3 -1.644 0.299 8.374 0.0001 -0.0001 0.0005
C4 -0.113 0.055 4.305 -0.0219 0.0145 0.0052
C5 1.707 -0.928 2.701 0.0063 0.0022 -0.0329
C6 1.593 -0.329 0.149 -0.0471 0.0314 -0.0051
C7 -0.716 1.537 -0.974 0.1635 -0.1469 0.0806
C8 -0.519 1.890 -3.478 -0.0289 0.0459 -0.0791
C9 -0.046 0.377 -5.453 0.0042 -0.0054 0.0005
C10 0.667 -2.345 -5.276 -0.0014 -0.0016 0.0005
F11 3.295 -2.614 -5.294 -0.0007 0.0010 -0.0001
C12 -2.103 2.225 0.904 -0.0812 0.0592 0.0186
C13 -2.022 1.637 3.454 0.0186 -0.0166 0.0186
H14 3.179 -2.121 3.452 0.0007 -0.0001 -0.0007
H15 3.035 -1.031 -1.113 -0.0009 0.0024 -0.0030
H16 -1.145 3.801 -3.868 0.0002 0.0046 -0.0163
H17 -0.229 1.160 -7.334 0.0032 0.0013 0.0018
H18 -0.047 -3.400 -6.888 -0.0001 0.0001 -0.0002
H19 -0.022 -3.200 -3.539 0.0000 -0.0002 0.0006
H20 -3.575 3.457 0.203 -0.0133 0.0071 0.0130
H21 -3.387 2.376 4.775 0.0001 0.0002 -0.0018

CC(=O)ONC(=S)NCF:

Energy above the relaxed shape: 0.1472 hartree

atom x y z Fx Fy Fz
C1 -2.957 -1.193 -4.795 -0.1120 -0.0833 -0.0291
C2 -1.416 0.244 -3.504 0.2940 0.1507 -0.1355
O3 0.883 1.272 -5.028 -0.1085 -0.0515 0.0619
O4 -1.273 1.059 -1.367 -0.0568 -0.0010 0.1261
N5 0.661 2.656 -0.373 0.0079 0.0089 -0.0135
C6 1.859 1.682 1.744 -0.0008 -0.0064 0.0060
S7 4.667 2.769 2.504 -0.0044 0.0006 -0.0029
N8 0.439 0.035 3.089 -0.0007 -0.0009 0.0000
C9 1.335 -1.233 5.271 0.0013 -0.0008 0.0006
F10 2.434 -3.518 4.629 -0.0004 0.0005 -0.0001
H11 -2.815 -3.029 -3.876 -0.0113 -0.0104 -0.0029
H12 -2.766 -1.416 -6.821 0.0117 0.0095 0.0049
H13 -4.788 -0.385 -4.330 -0.0174 -0.0112 -0.0051
H14 1.880 3.100 -1.790 -0.0022 -0.0047 -0.0117
H15 -1.191 -0.549 2.303 0.0001 0.0001 0.0013
H16 2.759 -0.075 6.186 -0.0003 -0.0001 -0.0001
H17 -0.242 -1.650 6.516 -0.0003 0.0000 0.0001